Effects of one substituent (computed, isolated molecules, 298.15 K, ±2 kJ/mol)

**Bond dissociation enthalpy**

| substituent | molecule | product | bond dissociation enthalpy (kJ/mol) |
| --- | --- | --- | --- |
| H | COP(=O)(OC)OC(C)C | [CH2]C(C)OP(=O)(OC)OC + [H] | 432 |
| acetyl | COP(=O)(OC)OC(C)CC(C)=O | [CH2]C(CC(C)=O)OP(=O)(OC)OC + [H] | 434 |
| methyl | CCC(C)OP(=O)(OC)OC | [CH2]C(CC)OP(=O)(OC)OC + [H] | 432 |
| dimethylamino | COP(=O)(OC)OC(C)CN(C)C | [CH2]C(CN(C)C)OP(=O)(OC)OC + [H] | 432 |
| phenyl | COP(=O)(OC)OC(C)Cc1ccccc1 | [CH2]C(Cc1ccccc1)OP(=O)(OC)OC + [H] | 432 |

| substituent | molecule | product | bond dissociation enthalpy (kJ/mol) |
| --- | --- | --- | --- |
| methyl | CCSCc1ccc([N+](=O)[O-])cc1 | [CH2]C + O=[N+]([O-])c1ccc(C[S])cc1 | 315 |
| acetoxy | CC(=O)OCSCc1ccc([N+](=O)[O-])cc1 | [CH2]OC(C)=O + O=[N+]([O-])c1ccc(C[S])cc1 | 317 |
| 2-thienyl | O=[N+]([O-])c1ccc(CSCc2cccs2)cc1 | O=[N+]([O-])c1ccc(C[S])cc1 + [CH2]c1cccs1 | 262 |
| dihydroxyboryl | O=[N+]([O-])c1ccc(CSCB(O)O)cc1 | O=[N+]([O-])c1ccc(C[S])cc1 + [CH2]B(O)O | 309 |
| H | CSCc1ccc([N+](=O)[O-])cc1 | [CH3] + O=[N+]([O-])c1ccc(C[S])cc1 | 315 |

**Oxime formation with NO**

| substituent | molecule | product | reaction enthalpy (kJ/mol) |
| --- | --- | --- | --- |
| methylthio | CSC(=O)CCC=O | CSC(=O)CCC=NO + O | -50 |
| chloro | O=CCCC(=O)Cl | O=C(Cl)CCC=NO + O | -51 |
| H | O=CCCC=O | O=CCCC=NO + O | -50 |
| mercapto | O=CCCC(=O)S | O=C(S)CCC=NO + O | -52 |
| dimethylamino | CN(C)C(=O)CCC=O | CN(C)C(=O)CCC=NO + O | -50 |